## Bond dissociation enthalpy by substituent, calculated (gas phase, 298.15 K, ±0.02 eV)

substituent: molecule; product; bond dissociation enthalpy (eV)
dimethylphosphino: CP(C)CSC(=O)CC1CCC1; [CH2]P(C)C + O=C([S])CC1CCC1; 3.211
methylsulfinyl: CS(=O)CSC(=O)CC1CCC1; [CH2]S(C)=O + O=C([S])CC1CCC1; 3.315
H: CSC(=O)CC1CCC1; [CH3] + O=C([S])CC1CCC1; 3.365
isopropyl: CC(C)CSC(=O)CC1CCC1; [CH2]C(C)C + O=C([S])CC1CCC1; 3.407
cyanomethyl: N#CCCSC(=O)CC1CCC1; [CH2]CC#N + O=C([S])CC1CCC1; 3.410

methoxy: COc1cncc(C2CC2)c1; COc1[c]ncc(C2CC2)c1 + [H]; 4.584
acetamido: CC(=O)Nc1cncc(C2CC2)c1; CC(=O)Nc1[c]ncc(C2CC2)c1 + [H]; 4.594
H: c1cncc(C2CC2)c1; [c]1ccc(C2CC2)cn1 + [H]; 4.666
ethynyl: C#Cc1cncc(C2CC2)c1; C#Cc1[c]ncc(C2CC2)c1 + [H]; 4.707
bromo: Brc1cncc(C2CC2)c1; Brc1[c]ncc(C2CC2)c1 + [H]; 4.719